Geometry and vibrations of C=C[C@H](COC)OC(=O)CN(C)C, C9H17NO3, calculated (gas phase, Å, at the energy minimum):

Frequencies (harmonic, cm-1): 28, 40, 60, 69, 99, 106, 121, 148, 183, 224, 236, 258, 275, 301, 322, 366, 376, 392, 421, 459, 502, 559, 603, 675, 740, 867, 905, 944, 954, 958, 981, 1008, 1018, 1070, 1073, 1098, 1110, 1125, 1148, 1183, 1190, 1199, 1205, 1230, 1244, 1309, 1319, 1321, 1324, 1328, 1365, 1417, 1422, 1443, 1461, 1468, 1477, 1481, 1493, 1495, 1502, 1502, 1514, 1518, 1523, 1698, 1809, 2933, 2936, 2942, 3002, 3007, 3074, 3078, 3085, 3089, 3091, 3112, 3127, 3145, 3146, 3146, 3163, 3241
Zero-point energy: 679 kJ/mol
Entropy at 298.15 K (vibrations below 60 cm^-1 counted as 60): 520.8 J/(mol K)
Rotational constants (GHz): 1.179, 0.426, 0.361

30
C=C[C@H](COC)OC(=O)CN(C)C C9H17NO3
H 0.190 -1.612 1.317
H 1.493 4.193 -2.164
C -1.968 -1.413 1.371
H 0.806 -3.931 1.240
H 0.726 3.030 -3.262
H -2.790 -1.513 0.662
H 0.167 0.713 -2.269
H -2.103 -2.153 2.169
H -1.396 -3.220 -0.775
H 2.749 1.086 -0.862
C -0.685 -3.072 0.029
C 0.297 0.291 -0.190
C 0.157 1.281 -1.324
H 0.026 -5.055 -0.002
H 2.519 1.401 -2.602
C 0.764 3.386 -2.221
H -1.505 1.074 3.424
H -0.207 0.007 2.865
C -0.661 -1.713 0.646
N 1.135 2.339 -1.288
C 0.089 -4.073 0.443
C -1.278 0.077 3.059
H -0.214 3.786 -1.957
O -2.037 -0.105 1.877
H -1.565 -0.658 3.817
O -0.527 -0.750 -0.416
H -0.843 1.709 -1.227
C 2.464 1.838 -1.591
H 3.178 2.658 -1.534
O 1.018 0.398 0.765